One bond to hydrogen stretched or pressed, calculated positions (Å) and forces (eV/Å, ±0.009). Atoms in the order of the SMILES, hydrogens last

molecule,bond,relaxed length (Å),length (Å),"force on H, away from its neighbour (eV/Å)",energy above the relaxed shape (eV)
CC(C)(C)COC(=O)CO,C5–H20,1.090,0.960,6.320,0.362
C=C[C@@H](Br)OC/C=C/c1ccc(C#N)cc1,C1–H18,1.078,1.187,-2.847,0.170
C#CC/C=C/N(C)CNC(C)=O,C7–H20,1.096,1.425,-4.100,0.926

**CC(C)(C)COC(=O)CO**

atom x y z Fx Fy Fz
C1 0.106 1.246 -1.701 -0.017 -0.007 0.010
C2 -0.700 0.052 -1.195 0.038 -0.102 -0.060
C3 -0.100 -1.247 -1.723 0.010 -0.004 -0.032
C4 -2.150 0.177 -1.657 0.008 0.019 0.038
C5 -0.722 0.042 0.323 2.331 -5.119 -2.172
O6 0.631 -0.067 0.809 0.120 -0.048 0.033
C7 0.762 -0.056 2.133 -0.005 0.008 -0.054
O8 -0.150 0.040 2.917 -0.010 0.001 -0.005
C9 2.202 -0.182 2.565 -0.005 -0.001 0.033
O10 2.302 -0.143 3.961 0.022 -0.005 -0.024
H11 1.143 1.186 -1.376 0.005 0.001 0.003
H12 -0.315 2.184 -1.336 0.007 0.004 -0.002
H13 0.091 1.272 -2.791 -0.003 0.008 0.005
H14 -0.674 -2.109 -1.380 -0.003 0.003 0.002
H15 0.929 -1.368 -1.391 -0.004 0.006 0.001
H16 -0.108 -1.249 -2.814 -0.002 -0.003 0.014
H17 -2.752 -0.659 -1.299 -0.005 -0.010 0.001
H18 -2.198 0.183 -2.745 0.003 0.002 -0.028
H19 -2.601 1.102 -1.295 -0.010 0.002 0.000
H20 -1.107 0.850 0.671 -2.496 5.339 2.282
H21 -1.295 -0.803 0.704 0.032 -0.094 -0.049
H22 2.773 0.631 2.111 -0.006 0.000 0.001
H23 2.595 -1.122 2.171 0.005 -0.004 -0.005
H24 1.397 -0.072 4.290 -0.014 0.006 0.011

**C=C[C@@H](Br)OC/C=C/c1ccc(C#N)cc1**

atom x y z Fx Fy Fz
C1 0.573 1.917 -4.693 -1.902 -1.636 -0.693
C2 0.711 2.350 -3.443 -0.129 -0.102 -0.019
C3 -0.182 1.938 -2.330 -0.009 -0.002 0.017
Br4 -1.003 3.624 -1.578 0.001 -0.004 0.003
O5 -1.145 1.068 -2.750 -0.007 0.001 -0.001
C6 -1.938 0.493 -1.707 0.006 -0.012 0.007
C7 -1.123 -0.322 -0.757 -0.006 0.042 0.039
C8 -1.008 -0.005 0.538 0.006 -0.009 -0.009
C9 -0.241 -0.739 1.550 0.000 -0.001 -0.022
C10 0.316 -2.001 1.311 0.001 -0.008 0.019
C11 1.042 -2.653 2.291 0.003 0.031 0.014
C12 1.224 -2.050 3.541 -0.013 -0.015 -0.035
C13 1.969 -2.728 4.560 0.050 -0.034 0.070
N14 2.571 -3.275 5.386 -0.040 0.035 -0.061
C15 0.672 -0.796 3.796 0.007 0.000 0.024
C16 -0.055 -0.154 2.805 0.001 -0.005 0.015
H17 1.257 2.242 -5.463 -0.062 -0.056 -0.034
H18 -0.300 1.170 -4.993 2.090 1.791 0.729
H19 1.499 3.037 -3.166 0.013 0.006 -0.021
H20 0.365 1.577 -1.460 0.005 -0.003 0.004
H21 -2.468 1.287 -1.179 0.002 0.006 0.005
H22 -2.661 -0.127 -2.233 -0.009 -0.002 -0.006
H23 -0.607 -1.179 -1.174 0.008 -0.021 -0.012
H24 -1.514 0.888 0.892 -0.005 0.002 -0.003
H25 0.172 -2.485 0.356 -0.004 -0.005 -0.009
H26 1.466 -3.628 2.103 0.001 -0.008 0.001
H27 0.813 -0.336 4.763 -0.006 -0.003 -0.016
H28 -0.485 0.818 3.005 -0.003 0.012 -0.003

**C#CC/C=C/N(C)CNC(C)=O**

atom x y z Fx Fy Fz
C1 4.193 1.207 0.097 0.029 0.002 0.037
C2 3.436 1.166 -0.840 -0.023 0.002 -0.029
C3 2.509 1.111 -1.969 0.009 0.006 0.022
C4 1.281 0.271 -1.727 -0.025 -0.027 0.024
C5 1.103 -0.485 -0.637 0.167 0.080 -0.031
N6 0.041 -1.344 -0.383 -0.610 0.200 -0.455
C7 -1.064 -1.311 -1.318 -0.947 2.861 0.153
C8 -0.339 -1.434 1.006 -0.097 0.035 0.143
N9 -1.018 -0.260 1.523 0.048 -0.056 -0.010
C10 -2.379 -0.174 1.570 -0.033 -0.024 -0.042
C11 -2.929 1.169 1.983 -0.009 0.001 -0.010
O12 -3.106 -1.113 1.299 0.022 -0.001 0.022
H13 4.871 1.252 0.913 -0.010 -0.001 -0.016
H14 2.207 2.131 -2.218 -0.001 -0.003 0.005
H15 3.050 0.738 -2.843 -0.007 -0.007 0.003
H16 0.543 0.289 -2.516 -0.016 -0.001 0.005
H17 1.857 -0.479 0.143 -0.011 -0.011 -0.014
H18 -1.820 -2.023 -0.999 -0.152 0.282 0.051
H19 -0.707 -1.584 -2.310 -0.097 0.355 -0.003
H20 -1.665 -0.021 -1.396 1.719 -3.719 0.168
H21 -1.020 -2.270 1.139 0.008 0.016 -0.010
H22 0.562 -1.600 1.594 0.005 -0.010 -0.020
H23 -0.485 0.580 1.657 0.015 0.022 0.000
H24 -2.172 1.830 2.399 0.016 0.016 0.007
H25 -3.717 1.012 2.713 -0.004 -0.008 0.007
H26 -3.372 1.643 1.109 0.005 -0.007 -0.005